Bond dissociation enthalpy by substituent, computed (gas phase, 298.15 K, from a machine-learned potential, ±2 kJ/mol):

| substituent | molecule | product | bond dissociation enthalpy (kJ/mol) |
| --- | --- | --- | --- |
| acetamido | CCCOC(=S)CNC(C)=O | CCCOC(=S)[CH]NC(C)=O + [H] | 326.4 |
| 4-methylphenyl | CCCOC(=S)Cc1ccc(C)cc1 | CCCOC(=S)[CH]c1ccc(C)cc1 + [H] | 340.6 |
| cyano | CCCOC(=S)CC#N | CCCOC(=S)[CH]C#N + [H] | 356.7 |
| trifluoromethoxy | CCCOC(=S)COC(F)(F)F | CCCOC(=S)[CH]OC(F)(F)F + [H] | 359.7 |
| isopropyl | CCCOC(=S)CC(C)C | CCCOC(=S)[CH]C(C)C + [H] | 368.9 |
| H | CCCOC(C)=S | [CH2]C(=S)OCCC + [H] | 383.3 |
| trifluoromethyl | CCCOC(=S)CC(F)(F)F | CCCOC(=S)[CH]C(F)(F)F + [H] | 388.1 |